Enthalpies of isomers, computed (gas phase, 298.15 K)

**C7H13NO3 (±2 kJ/mol)**

| isomer | relative enthalpy (kJ/mol) |
| --- | --- |
| CN(CCO)C(=O)C[C@H]1CO1 | 201.4 |
| COCCN(C)C(=O)CC=O | 158.2 |
| O=C(CCCO)/N=C\CCO | 141.2 |
| COCC(=O)N(C)CC(C)=O | 133.7 |
| COCN(C)C(=O)CC(C)=O | 112.1 |
| CC(=O)CC(=O)N(C)CCO | 79.6 |
| CC(=O)CN(C)C(=O)CCO | 73.4 |
| CCN(C)C(=O)CC(=O)OC | 51.4 |
| CCC(=O)N(C)CC(=O)OC | 46.7 |
| CCN(C)C(=O)COC(C)=O | 43.2 |
| CCC(=O)N(C)COC(C)=O | 25.9 |
| CCCN(C)C(=O)CC(=O)O | 0.0 |

**C15H22N2OS2 (±1.3 kJ/mol)**

| isomer | relative enthalpy (kJ/mol) |
| --- | --- |
| Oc1nsc(CC/C=C/[C@H]2CSC[C@H]3CCCC[C@@H]32)n1 | 11.4 |
| Oc1nsc(CC/C=C/[C@H]2CSC[C@H]3CCCC[C@H]32)n1 | 8.8 |
| Oc1nsc(CC/C=C/[C@H]2CSC[C@@H]3CCCC[C@@H]32)n1 | 0.1 |
| Oc1nsc(CC/C=C\[C@H]2CSC[C@H]3CCCC[C@H]32)n1 | 0.0 |

**C9H17NO3 (±1 kJ/mol)**

| isomer | relative enthalpy (kJ/mol) |
| --- | --- |
| COCO[C@]1(C(C)=O)CC[C@@H]1CN | 1.1 |
| COCO[C@]1(C(C)=O)CC[C@H]1CN | 0.0 |

**C14H17NO3 (±1.2 kJ/mol)**

| isomer | relative enthalpy (kJ/mol) |
| --- | --- |
| C=C[C@H](OC/C=C\C(N)=O)c1ccc(OC)cc1 | 6.4 |
| C=C[C@H](OC/C=C/C(N)=O)c1ccc(OC)cc1 | 0.0 |

**C12H20N4O4Si (±1.3 kJ/mol)**

| isomer | relative enthalpy (kJ/mol) |
| --- | --- |
| COC(=O)[C@](N)(c1cc(C(N)=O)cnn1)[C@H](O)[Si](C)(C)C | 2.2 |
| COC(=O)[C@](N)(c1cc(C(N)=O)cnn1)[C@@H](O)[Si](C)(C)C | 0.0 |

**C8H10FNOS (±2 kJ/mol)**

| isomer | relative enthalpy (kJ/mol) |
| --- | --- |
| N=C(Cc1cccs1)OCCF | 103.3 |
| CC(=O)N[C@H](F)Cc1cccs1 | 0.0 |